Calculated geometry and vibrations (isolated molecules, Å, at the energy minimum)

**C1C[C@H]2CN[C@H]2C1, C6H11N**

Frequencies (harmonic, cm-1): 112, 239, 352, 382, 571, 613, 688, 787, 842, 854, 876, 904, 943, 952, 974, 988, 1038, 1061, 1083, 1100, 1153, 1174, 1190, 1213, 1270, 1279, 1296, 1319, 1341, 1345, 1361, 1369, 1388, 1477, 1490, 1505, 1521, 3028, 3032, 3040, 3061, 3066, 3073, 3090, 3103, 3111, 3116, 3554
Zero-point energy: 432.6 kJ/mol
Entropy at 298.15 K (vibrations below 60 cm^-1 counted as 60): 322.0 J/(mol K)
Rotational constants (GHz): 4.324, 2.974, 2.297

18
C1C[C@H]2CN[C@H]2C1 C6H11N
H -0.0737 -0.5433 -2.2493
C -0.7551 -1.0794 0.8718
H -0.8411 2.0549 -1.4188
H 1.3550 -1.4766 1.1147
H -1.4979 -1.1894 0.0815
N -0.7248 1.1267 -1.0399
C 0.6533 -1.2858 0.3001
H -1.7353 0.7953 1.4812
H -0.1920 0.4641 2.2857
H -0.9964 -1.7854 1.6645
H 2.0682 0.2678 -0.3362
H 0.7141 -2.1273 -0.3905
H 0.9509 0.8995 -2.4035
C 1.0057 0.0427 -0.3692
C 0.3221 0.3256 -1.7206
H 0.4577 2.0449 0.5431
C 0.0286 1.0888 0.2420
C -0.7393 0.3768 1.3433

**C1C[C@H]2CN[C@@H]2N1, C5H10N2**

Frequencies (harmonic, cm-1): 156, 286, 323, 418, 536, 653, 683, 787, 798, 852, 897, 929, 944, 967, 979, 1032, 1054, 1118, 1145, 1153, 1190, 1215, 1238, 1257, 1259, 1289, 1327, 1344, 1358, 1392, 1419, 1463, 1498, 1515, 1516, 2962, 3036, 3046, 3068, 3079, 3117, 3133, 3136, 3489, 3514
Zero-point energy: 404.2 kJ/mol
Entropy at 298.15 K (vibrations below 60 cm^-1 counted as 60): 318.0 J/(mol K)
Rotational constants (GHz): 5.332, 2.598, 1.922

17
C1C[C@H]2CN[C@@H]2N1 C5H10N2
H 1.3151 -0.5599 0.5707
C 0.6770 0.4383 -1.6542
C -0.7327 -0.1813 0.1329
N 1.0877 1.2186 -0.4317
C -0.8684 -0.6492 1.6046
N 0.0732 0.4885 1.9364
C -0.4191 -0.6580 -1.2669
H -1.3505 0.7174 0.0686
H 0.5008 2.0447 -0.3765
H 1.5576 -0.0559 -2.0578
H 0.3057 1.1277 -2.4085
H -1.8415 -0.5779 2.0811
H 0.0301 -1.6497 -1.2803
H 0.7291 0.2851 2.6809
H -0.4212 -1.6301 1.7819
H -1.2582 -0.6466 -1.9587
C 0.6152 0.2881 0.5776

**C1C[C@H]2CN[C@H]3CC[C@H]3C[C@H]2C1, C11H19N**

Frequencies (harmonic, cm-1): 74, 106, 115, 195, 239, 252, 286, 300, 372, 394, 435, 543, 588, 629, 646, 667, 760, 783, 800, 821, 846, 881, 893, 909, 934, 942, 957, 978, 992, 1009, 1039, 1040, 1053, 1064, 1104, 1115, 1140, 1172, 1182, 1199, 1209, 1231, 1236, 1251, 1253, 1267, 1276, 1284, 1288, 1300, 1321, 1327, 1335, 1339, 1356, 1368, 1385, 1393, 1412, 1418, 1472, 1478, 1483, 1494, 1496, 1501, 1504, 1523, 2956, 2958, 3004, 3016, 3022, 3040, 3048, 3052, 3059, 3061, 3062, 3070, 3071, 3085, 3095, 3113, 3113, 3131, 3535
Zero-point energy: 754.5 kJ/mol
Entropy at 298.15 K (vibrations below 60 cm^-1 counted as 60): 415.3 J/(mol K)
Rotational constants (GHz): 1.708, 0.733, 0.614

31
C1C[C@H]2CN[C@H]3CC[C@H]3C[C@H]2C1 C11H19N
H 0.2617 -0.4615 2.2116
H -2.2404 2.0609 1.6736
C -1.2036 1.7188 1.6564
H 2.6854 -1.2154 -0.6047
H 1.3540 -3.5644 0.8527
C 1.5325 -2.4947 0.7632
C -0.9120 0.0376 -1.7497
C 0.1831 -0.3292 1.1279
N 0.4668 -0.4422 -1.7169
H -2.2741 1.2883 -0.7211
C -1.1129 0.4299 0.8353
H 2.5353 -2.8702 -1.2334
C -1.2293 0.9825 -0.5955
H -0.6915 -2.2377 0.7148
H 0.8238 -0.5386 -2.6574
C 0.2309 -1.7022 0.4836
H -0.7123 3.7447 0.9951
H 0.6838 2.7271 1.2754
C -0.3345 2.7292 0.8875
C -0.3543 2.2465 -0.5803
H 0.0964 -2.5265 -1.5302
H 2.1195 -2.1627 1.6181
H -1.9507 -0.2378 1.0586
H -1.0643 0.5830 -2.6833
H -1.6267 -0.7979 -1.7504
C 0.6138 -1.7017 -1.0204
H 1.0507 0.2587 0.8169
H -0.7452 3.0028 -1.2609
H -0.8849 1.5836 2.6904
C 2.0508 -2.0994 -0.6378
H 0.6482 1.9882 -0.9188

**C1C[C@H]2CN[C@H]3CC[C@@H]3C[C@@H]2C1, C11H19N**

Frequencies (harmonic, cm-1): 53, 88, 123, 180, 205, 272, 301, 313, 329, 354, 466, 490, 520, 606, 623, 644, 748, 765, 779, 811, 834, 883, 908, 931, 938, 951, 968, 985, 1015, 1035, 1046, 1060, 1080, 1102, 1113, 1131, 1137, 1158, 1178, 1193, 1217, 1219, 1241, 1248, 1261, 1264, 1274, 1279, 1285, 1306, 1317, 1327, 1333, 1341, 1348, 1370, 1386, 1400, 1406, 1423, 1487, 1488, 1490, 1492, 1498, 1502, 1511, 1521, 2953, 2976, 2997, 3003, 3009, 3031, 3032, 3035, 3054, 3059, 3062, 3067, 3067, 3084, 3092, 3111, 3120, 3132, 3538
Zero-point energy: 753.5 kJ/mol
Entropy at 298.15 K (vibrations below 60 cm^-1 counted as 60): 421.8 J/(mol K)
Rotational constants (GHz): 1.929, 0.655, 0.520

31
C1C[C@H]2CN[C@H]3CC[C@@H]3C[C@@H]2C1 C11H19N
H 1.1577 1.3761 0.9012
C -0.0518 -1.3150 3.1021
C 0.9383 1.6205 -1.8193
H -0.5100 -1.0065 4.0393
H 0.2919 1.1896 -3.8585
C -0.8420 0.2927 -0.9272
C -0.1338 1.5498 -2.9232
C 1.3862 0.4266 0.4039
H -1.2360 1.1038 -0.3025
H 1.0458 -0.4979 -1.4936
H 1.0896 -1.6747 0.8093
H -0.7401 0.4154 2.0135
C -1.2004 0.5657 -2.3939
C -1.4120 -1.0476 -0.4525
C -0.5203 -0.6404 1.7991
H -0.1164 -2.3968 2.9963
H 1.5452 0.1884 3.1893
C 0.6924 0.3890 -0.9498
N -1.5430 -1.2693 0.9902
H -0.7860 -1.8389 -0.8784
H -1.1469 -0.3775 -2.9438
H 2.2140 -1.4458 3.0086
H -2.2173 0.9408 -2.5039
C 1.3699 -0.8033 2.7711
H -0.5578 2.5318 -3.1262
H 2.4702 0.3981 0.2621
C 0.9293 -0.7068 1.2933
H -2.4551 -0.9588 1.2938
H 0.7911 2.5130 -1.2060
H -2.4061 -1.1852 -0.8817
H 1.9535 1.6631 -2.2128

**C1C[C@H]2CN[C@@H]3CCNC[C@@]23C1, C10H18N2**

Frequencies (harmonic, cm-1): 136, 178, 192, 214, 265, 312, 331, 406, 421, 490, 498, 512, 566, 592, 625, 653, 712, 756, 777, 851, 865, 869, 909, 915, 941, 948, 975, 980, 990, 1005, 1025, 1049, 1077, 1110, 1135, 1142, 1160, 1176, 1188, 1206, 1214, 1220, 1238, 1255, 1269, 1286, 1302, 1305, 1318, 1332, 1344, 1359, 1375, 1384, 1390, 1436, 1477, 1487, 1490, 1493, 1499, 1504, 1514, 1518, 1518, 1529, 2881, 2974, 2990, 3024, 3034, 3036, 3054, 3056, 3068, 3084, 3090, 3094, 3098, 3104, 3111, 3121, 3512, 3552
Zero-point energy: 730.3 kJ/mol
Entropy at 298.15 K (vibrations below 60 cm^-1 counted as 60): 393.1 J/(mol K)
Rotational constants (GHz): 1.394, 0.971, 0.704

30
C1C[C@H]2CN[C@@H]3CCNC[C@@]23C1 C10H18N2
H 0.8495 2.9253 0.8555
C 0.0059 0.1675 0.0021
C 0.0960 2.2708 -1.1144
H -0.8497 3.2596 0.6057
C -0.4396 1.1513 1.0969
H -1.7372 -1.9945 -1.7249
H 1.9920 -0.4828 -0.6531
H -1.1837 -1.5405 1.7516
H 1.1472 2.2171 -1.3990
H 2.0424 0.8947 0.4429
C 1.5158 -0.0339 0.2211
C -0.0673 2.5242 0.4261
C -0.6014 0.9302 -1.1840
C -0.9315 -0.1381 -2.2128
N -1.5584 -1.1090 -1.2665
C -0.5745 -2.0519 1.0043
N 1.7065 -0.9221 1.3824
H 0.0672 1.0334 2.0540
H -0.3770 3.0550 -1.7026
H -1.5114 1.0844 1.2808
C -0.4861 -1.2603 -0.2749
C 0.9108 -2.1561 1.4334
H 1.3844 -2.8826 0.7680
H -0.0464 -0.5582 -2.7082
H -1.6508 0.1813 -2.9635
H 0.9988 -2.5486 2.4456
H -1.6145 1.1555 -0.8305
H -0.9748 -3.0583 0.8624
H 0.3550 -1.7237 -0.8207
H 1.5327 -0.3897 2.2223

**C1C[C@H]2CN[C@H]3CNC[C@]23C1, C9H16N2**

Frequencies (harmonic, cm-1): 108, 150, 222, 242, 248, 310, 379, 428, 488, 535, 561, 587, 626, 650, 770, 788, 818, 855, 886, 904, 924, 935, 951, 958, 1007, 1026, 1032, 1050, 1071, 1084, 1105, 1122, 1128, 1159, 1175, 1189, 1212, 1232, 1240, 1255, 1280, 1295, 1304, 1308, 1328, 1343, 1347, 1358, 1361, 1386, 1425, 1431, 1450, 1479, 1496, 1508, 1522, 1528, 1535, 2893, 2995, 2996, 3033, 3043, 3051, 3056, 3074, 3078, 3082, 3086, 3088, 3105, 3120, 3527, 3581
Zero-point energy: 651.4 kJ/mol
Entropy at 298.15 K (vibrations below 60 cm^-1 counted as 60): 381.2 J/(mol K)
Rotational constants (GHz): 1.868, 1.111, 0.921

27
C1C[C@H]2CN[C@H]3CNC[C@]23C1 C9H16N2
C -0.9755 0.5851 0.9416
H 1.7885 -2.1706 -0.4462
H -1.1327 1.6450 1.1480
H -0.3566 -2.5526 -1.2138
H -1.9241 0.1750 0.6028
H -0.8410 0.3128 3.1175
C -1.3315 0.2320 -1.9740
H 1.2176 1.7260 -1.5068
H 1.4066 0.9363 2.3295
C 0.9699 -1.7946 0.1769
C -0.2105 -0.4976 -1.2659
H -2.2966 0.0490 -1.4997
C 0.1401 0.4509 -0.1315
N -0.3103 -1.7686 -0.5761
H 2.2642 -0.0256 0.2431
H -0.7781 2.1116 -2.6832
H 0.2500 2.6353 -0.3287
H 0.8821 -2.4449 1.0475
C -0.4682 -0.1346 2.1973
C 1.0523 -0.0645 2.0705
C 0.2835 1.7301 -0.9342
H -0.7908 -1.1760 2.1782
H 0.6553 -0.4928 -1.9527
N -0.9246 1.6537 -1.7977
C 1.2699 -0.3142 0.5825
H 1.5766 -0.7800 2.7046
H -1.4158 -0.0262 -3.0295